Reaction enthalpies from bond strengths, calculated (isolated molecules, 298.15 K, bond dissociation enthalpies in kJ/mol, ±2 kJ/mol)

CN=C(C)C(C)=O + ClCl -> CN=C(C)C(=O)CCl + Cl; broken C-H in CN=C(C)C(C)=O 400.5, Cl-Cl in ClCl 242.0; formed C-Cl in CN=C(C)C(=O)CCl 313.8, H-Cl in Cl 431.1; ΔH 642.5 - 744.9 = -102.4 kJ/mol

C=CCC(=O)OCOC + OO -> C=CCC(=O)OCO + COO; broken C-O in C=CCC(=O)OCOC 372.0, O-O in OO 209.5; formed C-O in C=CCC(=O)OCO 421.5, O-O in COO 184.3; ΔH 581.5 - 605.8 = -24.3 kJ/mol